**Electron affinities of radicals, computed (gas phase, 298.15 K, ±2 kJ/mol)**

radical,anion,electron affinity (kJ/mol)
COC(=O)CC#CCC[NH],COC(=O)CC#CCC[NH-],92
N[C](N)C(=O)NC[N+](=O)[O-],N[C-](N)C(=O)NC[N+](=O)[O-],126
COC(=O)[CH]C#CCCN,COC(=O)[CH-]C#CCCN,191
[S]COCOCC1CCC1,[S-]COCOCC1CCC1,224
NC(N)C(=O)[N]C[N+](=O)[O-],NC(N)C(=O)[N-]C[N+](=O)[O-],360